Enthalpies of isomers of C9H16O2, calculated (isolated molecules, 298.15 K, ±0.2 kcal/mol)

isomer	relative enthalpy (kcal/mol)
CC[C@H]1C[C@H](C(C)C)C(=O)O1	0.4
CC[C@H]1C[C@@H](C(C)C)C(=O)O1	0.0